## Proton affinities of C[Si](C)(C)c1cccc(P(C)(C)=O)c1 (calculated, isolated molecules, 298.15 K, from a machine-learned potential, ±0.03 eV)

ion formed: atom | proton affinity (eV)
C[Si](C)(C)c1cccc(P(C)(C)=[OH+])c1: O | 9.779